Computed enthalpies of isomers (isolated molecules, 298.15 K)

C6H13NOSi (±0.19 kcal/mol):

isomer: relative enthalpy (kcal/mol)
C[Si](C)(C)C/N=C/C=O: 0.0
C[Si](C)(C)C/N=C\C=O: 5.5

C9H9FO2 (±0.2 kcal/mol):

O/C(=C\Oc1ccccc1)CF: 0.0
O/C(=C/Oc1ccccc1)CF: 2.6

C8H14FNO (±0.5 kcal/mol):

CC(=O)N[C@H]1CCCC[C@H]1F: 0.0
CC(=O)[C@H]1C[C@H](F)CCCN1: 24.7
C=C(C)CC(=O)N(C)CCF: 30.9
CC(C)(C)[C@H]1CC(=O)N(F)C1: 56.8
C=C(CF)CO/C=C/N(C)C: 74.4

C11H15NO2 (±0.2 kcal/mol):

CN(/C=C\Oc1ccccc1)CCO: 0.0
CN(/C=C/Oc1ccccc1)CCO: 0.1

C8H14O (±0.19 kcal/mol):

CC(=O)[C@H]1CC[C@H](C)C1: 0.0
CC(=O)[C@H]1CC[C@@H](C)C1: 0.1

C4H8N2OS (±0.18 kcal/mol):

C[S@](=O)[C@](C)(N)C#N: 0.0
C[S@](=O)[C@@](C)(N)C#N: 1.2

C10H18O3S (±0.2 kcal/mol):

CC(C)[C@H]1CCC(=O)[C@H](S(C)(=O)=O)C1: 0.0
CC(C)[C@H]1CCC(=O)[C@@H](S(C)(=O)=O)C1: 2.2

C12H21N4P (±0.3 kcal/mol):

C[C@H](c1cnccn1)N1CNC[C@H](P(C)C)C1: 0.0
C[C@H](c1cnccn1)N1CNC[C@@H](P(C)C)C1: 0.2